## Bonds broken and formed, computed (gas phase, 298.15 K, bond dissociation enthalpies in kJ/mol, machine-learned potential, ±2 kJ/mol)

OC(=CCF)CC1CCC1 + C -> CC(O)=CCF + CC1CCC1; broken C-C in OC(=CCF)CC1CCC1 428, C-H in C 438; formed C-C in CC(O)=CCF 434, C-H in CC1CCC1 420; ΔH 866 - 854 = 12 kJ/mol